Calculated conformers (isolated molecules, atoms numbered as in the SMILES, hydrogens last, machine-learned potential, ±0.4 kJ/mol)

C=CCOC(C)=N:

conformer: shape | energy above the lowest (kJ/mol)
1: C1-C2-C3-O4 -1°; C2-C3-O4-C5 178°; C3-O4-C5-C6 179° | 0.0
2: C1-C2-C3-O4 125°; C2-C3-O4-C5 178°; C3-O4-C5-C6 180° | 0.2
3: C1-C2-C3-O4 116°; C2-C3-O4-C5 80°; C3-O4-C5-C6 179° | 0.6
4: C1-C2-C3-O4 -1°; C2-C3-O4-C5 180°; C3-O4-C5-C6 -180° | 10.2

CC(C)/C=C\c1cccs1:

1: C1-C2-C4-C5 136°; C4-C5-C6-C7 32° | 0.0
2: C1-C2-C4-C5 133°; C4-C5-C6-C7 35° | 0.1
3: C1-C2-C4-C5 -32°; C4-C5-C6-C7 -66° | 17.0

c1cc(C2CC2)cs1:

conformer: shape; energy above the lowest (kJ/mol)
1: C2-C3-C4-C5 158°; 0.0
2: C2-C3-C4-C5 144°; 0.6

O=CC[C@@H](O)[C@@H](O)CC(=O)O:

conformer: shape | energy above the lowest (kJ/mol)
1: O1-C2-C3-C4 11°; C2-C3-C4-O5 -57°; C3-C4-O5-H16 55°; C3-C4-C6-O7 53°; C4-C6-O7-H18 179°; hydrogen bond O5-H···O1 2.05 Å; hydrogen bond O7-H···O10 2.05 Å | 0.0
2: O1-C2-C3-C4 1°; C2-C3-C4-O5 175°; C3-C4-O5-H16 173°; C3-C4-C6-O7 -174°; C4-C6-O7-H18 179°; hydrogen bond O5-H···O7 2.14 Å; hydrogen bond O7-H···O10 2.00 Å | 6.1
3: O1-C2-C3-C4 5°; C2-C3-C4-O5 175°; C3-C4-O5-H16 -162°; C3-C4-C6-O7 92°; C4-C6-O7-H18 -50°; hydrogen bond O5-H···O10 1.94 Å; hydrogen bond O7-H···O1 1.86 Å | 7.4
4: O1-C2-C3-C4 -6°; C2-C3-C4-O5 57°; C3-C4-O5-H16 -60°; C3-C4-C6-O7 -62°; C4-C6-O7-H18 -57°; hydrogen bond O5-H···O1 2.05 Å | 8.4
5: O1-C2-C3-C4 109°; C2-C3-C4-O5 174°; C3-C4-O5-H16 65°; C3-C4-C6-O7 -168°; C4-C6-O7-H18 25°; hydrogen bond O5-H···O10 1.82 Å; hydrogen bond O7-H···O5 2.06 Å | 11.9